# Computed bond dissociation enthalpy by substituent (gas phase, 298.15 K, from a machine-learned potential, ±2 kJ/mol)

substituent: molecule; product; bond dissociation enthalpy (kJ/mol)
4-methylphenyl: Cc1ccc(C[SiH2]CN)cc1; Cc1ccc([CH][SiH2]CN)cc1 + [H]; 369.6
phenyl: NC[SiH2]Cc1ccccc1; NC[SiH2][CH]c1ccccc1 + [H]; 375.4
4-nitrophenyl: NC[SiH2]Cc1ccc([N+](=O)[O-])cc1; NC[SiH2][CH]c1ccc([N+](=O)[O-])cc1 + [H]; 378.2
formyl: NC[SiH2]CC=O; NC[SiH2][CH]C=O + [H]; 393.3
methylsulfinyl: CS(=O)C[SiH2]CN; CS(=O)[CH][SiH2]CN + [H]; 407.7
H: C[SiH2]CN; [CH2][SiH2]CN + [H]; 423.8

tert-butyl: CC(C)(C)c1ccc(OS(=O)(=O)O)cc1; CC(C)(C)c1c[c]c(OS(=O)(=O)O)cc1 + [H]; 481.0
hydroxymethyl: O=S(=O)(O)Oc1ccc(CO)cc1; O=S(=O)(O)Oc1[c]cc(CO)cc1 + [H]; 481.8
aminomethyl: NCc1ccc(OS(=O)(=O)O)cc1; NCc1c[c]c(OS(=O)(=O)O)cc1 + [H]; 482.2
carboxy: O=C(O)c1ccc(OS(=O)(=O)O)cc1; O=C(O)c1c[c]c(OS(=O)(=O)O)cc1 + [H]; 482.4
H: O=S(=O)(O)Oc1ccccc1; O=S(=O)(O)Oc1[c]cccc1 + [H]; 482.6
ethynyl: C#Cc1ccc(OS(=O)(=O)O)cc1; C#Cc1c[c]c(OS(=O)(=O)O)cc1 + [H]; 483.4
trifluoromethyl: O=S(=O)(O)Oc1ccc(C(F)(F)F)cc1; O=S(=O)(O)Oc1[c]cc(C(F)(F)F)cc1 + [H]; 483.7
acetoxy: CC(=O)Oc1ccc(OS(=O)(=O)O)cc1; CC(=O)Oc1c[c]c(OS(=O)(=O)O)cc1 + [H]; 484.7